Bond dissociation enthalpy by substituent (calculated, gas phase, 298.15 K, ±0.5 kcal/mol)

{"substituent": "H", "molecule": "CC(=O)NCB(O)O", "product": "CC(=O)[N]CB(O)O + [H]", "bond_dissociation_enthalpy_kcal_per_mol": 104.6}
{"substituent": "methylthio", "molecule": "CSCC(=O)NCB(O)O", "product": "CSCC(=O)[N]CB(O)O + [H]", "bond_dissociation_enthalpy_kcal_per_mol": 106.4}
{"substituent": "propargyl", "molecule": "C#CCCC(=O)NCB(O)O", "product": "C#CCCC(=O)[N]CB(O)O + [H]", "bond_dissociation_enthalpy_kcal_per_mol": 105.9}
{"substituent": "4-cyanophenyl", "molecule": "N#Cc1ccc(CC(=O)NCB(O)O)cc1", "product": "N#Cc1ccc(CC(=O)[N]CB(O)O)cc1 + [H]", "bond_dissociation_enthalpy_kcal_per_mol": 105.3}
{"substituent": "oxiranyl", "molecule": "O=C(CC1CO1)NCB(O)O", "product": "O=C(CC1CO1)[N]CB(O)O + [H]", "bond_dissociation_enthalpy_kcal_per_mol": 104.7}

{"substituent": "H", "molecule": "CCC[Si](C)(C)C", "product": "CC[CH][Si](C)(C)C + [H]", "bond_dissociation_enthalpy_kcal_per_mol": 97.9}
{"substituent": "hydroxy", "molecule": "C[Si](C)(C)CCCO", "product": "C[Si](C)(C)[CH]CCO + [H]", "bond_dissociation_enthalpy_kcal_per_mol": 97.2}
{"substituent": "methoxymethyl", "molecule": "COCCCC[Si](C)(C)C", "product": "COCCC[CH][Si](C)(C)C + [H]", "bond_dissociation_enthalpy_kcal_per_mol": 96.3}
{"substituent": "propargyl", "molecule": "C#CCCCC[Si](C)(C)C", "product": "C#CCCC[CH][Si](C)(C)C + [H]", "bond_dissociation_enthalpy_kcal_per_mol": 97.3}
{"substituent": "2-oxopropyl", "molecule": "CC(=O)CCCC[Si](C)(C)C", "product": "CC(=O)CCC[CH][Si](C)(C)C + [H]", "bond_dissociation_enthalpy_kcal_per_mol": 97.6}

{"substituent": "hydroxymethyl", "molecule": "O=C(CCO)c1cccc([N+](=O)[O-])c1", "product": "O=C(CCO)c1[c]ccc([N+](=O)[O-])c1 + [H]", "bond_dissociation_enthalpy_kcal_per_mol": 113.2}
{"substituent": "carboxy", "molecule": "O=C(O)CC(=O)c1cccc([N+](=O)[O-])c1", "product": "O=C(O)CC(=O)c1[c]ccc([N+](=O)[O-])c1 + [H]", "bond_dissociation_enthalpy_kcal_per_mol": 113.2}
{"substituent": "phenyl", "molecule": "O=C(Cc1ccccc1)c1cccc([N+](=O)[O-])c1", "product": "O=C(Cc1ccccc1)c1[c]ccc([N+](=O)[O-])c1 + [H]", "bond_dissociation_enthalpy_kcal_per_mol": 113.1}
{"substituent": "dimethylamino", "molecule": "CN(C)CC(=O)c1cccc([N+](=O)[O-])c1", "product": "CN(C)CC(=O)c1[c]ccc([N+](=O)[O-])c1 + [H]", "bond_dissociation_enthalpy_kcal_per_mol": 112.6}
{"substituent": "mercapto", "molecule": "O=C(CS)c1cccc([N+](=O)[O-])c1", "product": "O=C(CS)c1[c]ccc([N+](=O)[O-])c1 + [H]", "bond_dissociation_enthalpy_kcal_per_mol": 112.7}